Conformers (calculated, gas phase, atoms numbered as in the SMILES, hydrogens last, machine-learned potential, ±0.4 kJ/mol)

OCn1cccn1

conformer,shape,energy above the lowest (kJ/mol)
1,H8-O1-C2-N3 63°; O1-C2-N3-C4 92°,0.00
2,H8-O1-C2-N3 95°; O1-C2-N3-C4 -41°,16.31

C[Si](C)(C)O/C=C/C(F)(F)F

conformer,shape,energy above the lowest (kJ/mol)
1,C1-Si2-O5-C6 60°; Si2-O5-C6-C7 180°; C6-C7-C8-F9 1°,0.00
2,C1-Si2-O5-C6 61°; Si2-O5-C6-C7 0°; C6-C7-C8-F9 0°,0.97